Bond dissociation enthalpy by substituent, computed (gas phase, 298.15 K, machine-learned potential, ±0.02 eV):

{"substituent": "carbamoyl", "molecule": "COC(=O)C(O)C(=O)OCC(N)=O", "product": "COC(=O)[C](O)C(=O)OCC(N)=O + [H]", "bond_dissociation_enthalpy_ev": 3.525}
{"substituent": "amino", "molecule": "COC(=O)C(O)C(=O)OCN", "product": "COC(=O)[C](O)C(=O)OCN + [H]", "bond_dissociation_enthalpy_ev": 3.547}
{"substituent": "methyl", "molecule": "CCOC(=O)C(O)C(=O)OC", "product": "CCOC(=O)[C](O)C(=O)OC + [H]", "bond_dissociation_enthalpy_ev": 3.552}
{"substituent": "H", "molecule": "COC(=O)C(O)C(=O)OC", "product": "COC(=O)[C](O)C(=O)OC + [H]", "bond_dissociation_enthalpy_ev": 3.554}
{"substituent": "aminomethyl", "molecule": "COC(=O)C(O)C(=O)OCCN", "product": "COC(=O)[C](O)C(=O)OCCN + [H]", "bond_dissociation_enthalpy_ev": 3.563}
{"substituent": "methoxy", "molecule": "COCOC(=O)C(O)C(=O)OC", "product": "COCOC(=O)[C](O)C(=O)OC + [H]", "bond_dissociation_enthalpy_ev": 3.570}
{"substituent": "methylsulfonyl", "molecule": "COC(=O)C(O)C(=O)OCS(C)(=O)=O", "product": "COC(=O)[C](O)C(=O)OCS(C)(=O)=O + [H]", "bond_dissociation_enthalpy_ev": 3.594}
{"substituent": "isopropyl", "molecule": "COC(=O)C(O)C(=O)OCC(C)C", "product": "COC(=O)[C](O)C(=O)OCC(C)C + [H]", "bond_dissociation_enthalpy_ev": 3.595}
{"substituent": "phenyl", "molecule": "COC(=O)C(O)C(=O)OCc1ccccc1", "product": "COC(=O)[C](O)C(=O)OCc1ccccc1 + [H]", "bond_dissociation_enthalpy_ev": 3.604}
{"substituent": "acetyl", "molecule": "COC(=O)C(O)C(=O)OCC(C)=O", "product": "COC(=O)[C](O)C(=O)OCC(C)=O + [H]", "bond_dissociation_enthalpy_ev": 3.620}
{"substituent": "methylthio", "molecule": "COC(=O)C(O)C(=O)OCSC", "product": "COC(=O)[C](O)C(=O)OCSC + [H]", "bond_dissociation_enthalpy_ev": 3.642}
{"substituent": "acetamido", "molecule": "COC(=O)C(O)C(=O)OCNC(C)=O", "product": "COC(=O)[C](O)C(=O)OCNC(C)=O + [H]", "bond_dissociation_enthalpy_ev": 3.662}

{"substituent": "trimethylsilyl", "molecule": "C[Si](C)(C)C[SiH2]F", "product": "C[Si](C)(C)C[SiH]F + [H]", "bond_dissociation_enthalpy_ev": 4.093}
{"substituent": "isopropyl", "molecule": "CC(C)C[SiH2]F", "product": "CC(C)C[SiH]F + [H]", "bond_dissociation_enthalpy_ev": 4.103}
{"substituent": "acetyl", "molecule": "CC(=O)C[SiH2]F", "product": "CC(=O)C[SiH]F + [H]", "bond_dissociation_enthalpy_ev": 4.105}
{"substituent": "4-cyanophenyl", "molecule": "N#Cc1ccc(C[SiH2]F)cc1", "product": "N#Cc1ccc(C[SiH]F)cc1 + [H]", "bond_dissociation_enthalpy_ev": 4.113}
{"substituent": "4-aminophenyl", "molecule": "Nc1ccc(C[SiH2]F)cc1", "product": "Nc1ccc(C[SiH]F)cc1 + [H]", "bond_dissociation_enthalpy_ev": 4.115}
{"substituent": "benzyl", "molecule": "F[SiH2]CCc1ccccc1", "product": "F[SiH]CCc1ccccc1 + [H]", "bond_dissociation_enthalpy_ev": 4.115}
{"substituent": "4-fluorophenyl", "molecule": "F[SiH2]Cc1ccc(F)cc1", "product": "F[SiH]Cc1ccc(F)cc1 + [H]", "bond_dissociation_enthalpy_ev": 4.119}
{"substituent": "H", "molecule": "C[SiH2]F", "product": "C[SiH]F + [H]", "bond_dissociation_enthalpy_ev": 4.129}
{"substituent": "phenoxy", "molecule": "F[SiH2]COc1ccccc1", "product": "F[SiH]COc1ccccc1 + [H]", "bond_dissociation_enthalpy_ev": 4.135}

{"substituent": "vinyl", "molecule": "C=CCOC(=O)NCC(N)=O", "product": "C=C[CH]OC(=O)NCC(N)=O + [H]", "bond_dissociation_enthalpy_ev": 3.601}
{"substituent": "cyano", "molecule": "N#CCOC(=O)NCC(N)=O", "product": "N#C[CH]OC(=O)NCC(N)=O + [H]", "bond_dissociation_enthalpy_ev": 3.887}
{"substituent": "methylthio", "molecule": "CSCOC(=O)NCC(N)=O", "product": "CS[CH]OC(=O)NCC(N)=O + [H]", "bond_dissociation_enthalpy_ev": 4.125}
{"substituent": "acetamido", "molecule": "CC(=O)NCOC(=O)NCC(N)=O", "product": "CC(=O)N[CH]OC(=O)NCC(N)=O + [H]", "bond_dissociation_enthalpy_ev": 4.197}
{"substituent": "mercapto", "molecule": "NC(=O)CNC(=O)OCS", "product": "NC(=O)CNC(=O)O[CH]S + [H]", "bond_dissociation_enthalpy_ev": 4.211}
{"substituent": "cyclopropyl", "molecule": "NC(=O)CNC(=O)OCC1CC1", "product": "NC(=O)CNC(=O)O[CH]C1CC1 + [H]", "bond_dissociation_enthalpy_ev": 4.214}
{"substituent": "ethyl", "molecule": "CCCOC(=O)NCC(N)=O", "product": "CC[CH]OC(=O)NCC(N)=O + [H]", "bond_dissociation_enthalpy_ev": 4.263}
{"substituent": "nitro", "molecule": "NC(=O)CNC(=O)OC[N+](=O)[O-]", "product": "NC(=O)CNC(=O)O[CH][N+](=O)[O-] + [H]", "bond_dissociation_enthalpy_ev": 4.295}
{"substituent": "methylsulfonyl", "molecule": "CS(=O)(=O)COC(=O)NCC(N)=O", "product": "CS(=O)(=O)[CH]OC(=O)NCC(N)=O + [H]", "bond_dissociation_enthalpy_ev": 4.300}
{"substituent": "chloro", "molecule": "NC(=O)CNC(=O)OCCl", "product": "NC(=O)CNC(=O)O[CH]Cl + [H]", "bond_dissociation_enthalpy_ev": 4.301}
{"substituent": "H", "molecule": "COC(=O)NCC(N)=O", "product": "[CH2]OC(=O)NCC(N)=O + [H]", "bond_dissociation_enthalpy_ev": 4.316}
{"substituent": "hydroxymethyl", "molecule": "NC(=O)CNC(=O)OCCO", "product": "NC(=O)CNC(=O)O[CH]CO + [H]", "bond_dissociation_enthalpy_ev": 4.326}